Effects of one substituent, computed (isolated molecules, 298.15 K, from a machine-learned potential, ±0.6 kcal/mol)

**Addition of bromine to the C=C bond with BrBr**

substituent	molecule	product	reaction enthalpy (kcal/mol)
H	OCCC1C=CC1	OCCC1CC(Br)C1Br	-36.9
propynyl	CC#CC1=CC(CCO)C1	CC#CC1(Br)CC(CCO)C1Br	-29.4
phenoxy	OCCC1C=C(Oc2ccccc2)C1	OCCC1CC(Br)(Oc2ccccc2)C1Br	-32.5
trifluoromethoxy	OCCC1C=C(OC(F)(F)F)C1	OCCC1CC(Br)(OC(F)(F)F)C1Br	-29.5
4-(trifluoromethyl)phenyl	OCCC1C=C(c2ccc(C(F)(F)F)cc2)C1	OCCC1CC(Br)(c2ccc(C(F)(F)F)cc2)C1Br	-29.9
2-thienyl	OCCC1C=C(c2cccs2)C1	OCCC1CC(Br)(c2cccs2)C1Br	-29.4
bromo	OCCC1C=C(Br)C1	OCCC1CC(Br)(Br)C1Br	-30.2
acetamido	CC(=O)NC1=CC(CCO)C1	CC(=O)NC1(Br)CC(CCO)C1Br	-31.5

**Bond dissociation enthalpy**

substituent	molecule	product	bond dissociation enthalpy (kcal/mol)
acetamido	CC(=O)Nc1ccc2ccc(N)nc2c1	CC(=O)Nc1ccc2c[c]c(N)nc2c1 + [H]	112.9
nitro	Nc1ccc2ccc([N+](=O)[O-])cc2n1	Nc1[c]cc2ccc([N+](=O)[O-])cc2n1 + [H]	112.9
benzyl	Nc1ccc2ccc(Cc3ccccc3)cc2n1	Nc1[c]cc2ccc(Cc3ccccc3)cc2n1 + [H]	112.7
carboxy	Nc1ccc2ccc(C(=O)O)cc2n1	Nc1[c]cc2ccc(C(=O)O)cc2n1 + [H]	112.7
hydroxymethyl	Nc1ccc2ccc(CO)cc2n1	Nc1[c]cc2ccc(CO)cc2n1 + [H]	112.8
carbamoyl	NC(=O)c1ccc2ccc(N)nc2c1	NC(=O)c1ccc2c[c]c(N)nc2c1 + [H]	112.8
isopropyl	CC(C)c1ccc2ccc(N)nc2c1	CC(C)c1ccc2c[c]c(N)nc2c1 + [H]	112.7
hydroxy	Nc1ccc2ccc(O)cc2n1	Nc1[c]cc2ccc(O)cc2n1 + [H]	113.1
tert-butyl	CC(C)(C)c1ccc2ccc(N)nc2c1	CC(C)(C)c1ccc2c[c]c(N)nc2c1 + [H]	112.7
dimethylamino	CN(C)c1ccc2ccc(N)nc2c1	CN(C)c1ccc2c[c]c(N)nc2c1 + [H]	112.9
cyano	N#Cc1ccc2ccc(N)nc2c1	N#Cc1ccc2c[c]c(N)nc2c1 + [H]	112.9
mercapto	Nc1ccc2ccc(S)cc2n1	Nc1[c]cc2ccc(S)cc2n1 + [H]	113.0
fluoro	Nc1ccc2ccc(F)cc2n1	Nc1[c]cc2ccc(F)cc2n1 + [H]	113.0
phenyl	Nc1ccc2ccc(-c3ccccc3)cc2n1	Nc1[c]cc2ccc(-c3ccccc3)cc2n1 + [H]	112.7
trifluoromethyl	Nc1ccc2ccc(C(F)(F)F)cc2n1	Nc1[c]cc2ccc(C(F)(F)F)cc2n1 + [H]	112.9
bromo	Nc1ccc2ccc(Br)cc2n1	Nc1[c]cc2ccc(Br)cc2n1 + [H]	112.9
vinyl	C=Cc1ccc2ccc(N)nc2c1	C=Cc1ccc2c[c]c(N)nc2c1 + [H]	112.8
methylthio	CSc1ccc2ccc(N)nc2c1	CSc1ccc2c[c]c(N)nc2c1 + [H]	112.9
cyclopropyl	Nc1ccc2ccc(C3CC3)cc2n1	Nc1[c]cc2ccc(C3CC3)cc2n1 + [H]	112.7
formyl	Nc1ccc2ccc(C=O)cc2n1	Nc1[c]cc2ccc(C=O)cc2n1 + [H]	112.8

**Deprotonation enthalpy**

substituent	molecule	product	deprotonation enthalpy (kcal/mol)
carbamoyl	CC(=O)Oc1cccc2cc(C(N)=O)[nH]c12	CC(=O)Oc1cccc2cc(C(N)=O)[n-]c12	331.9
aminomethyl	CC(=O)Oc1cccc2cc(CN)[nH]c12	CC(=O)Oc1cccc2cc(CN)[n-]c12	341.5
amino	CC(=O)Oc1cccc2cc(N)[nH]c12	CC(=O)Oc1cccc2cc(N)[n-]c12	340.4
methoxy	COc1cc2cccc(OC(C)=O)c2[nH]1	COc1cc2cccc(OC(C)=O)c2[n-]1	338.4
methoxycarbonyl	COC(=O)c1cc2cccc(OC(C)=O)c2[nH]1	COC(=O)c1cc2cccc(OC(C)=O)c2[n-]1	337.9
tert-butyl	CC(=O)Oc1cccc2cc(C(C)(C)C)[nH]c12	CC(=O)Oc1cccc2cc(C(C)(C)C)[n-]c12	341.2
carboxy	CC(=O)Oc1cccc2cc(C(=O)O)[nH]c12	CC(=O)Oc1cccc2cc(C(=O)O)[n-]c12	336.5
chloro	CC(=O)Oc1cccc2cc(Cl)[nH]c12	CC(=O)Oc1cccc2cc(Cl)[n-]c12	333.6
cyclopropyl	CC(=O)Oc1cccc2cc(C3CC3)[nH]c12	CC(=O)Oc1cccc2cc(C3CC3)[n-]c12	340.7
nitro	CC(=O)Oc1cccc2cc([N+](=O)[O-])[nH]c12	CC(=O)Oc1cccc2cc([N+](=O)[O-])[n-]c12	326.5
ethynyl	C#Cc1cc2cccc(OC(C)=O)c2[nH]1	C#Cc1cc2cccc(OC(C)=O)c2[n-]1	336.4
mercapto	CC(=O)Oc1cccc2cc(S)[nH]c12	CC(=O)Oc1cccc2cc(S)[n-]c12	336.5
dimethylamino	CC(=O)Oc1cccc2cc(N(C)C)[nH]c12	CC(=O)Oc1cccc2cc(N(C)C)[n-]c12	339.8
H	CC(=O)Oc1cccc2cc[nH]c12	CC(=O)Oc1cccc2cc[n-]c12	342.5
acetyl	CC(=O)Oc1cccc2cc(C(C)=O)[nH]c12	CC(=O)Oc1cccc2cc(C(C)=O)[n-]c12	335.5
acetamido	CC(=O)Nc1cc2cccc(OC(C)=O)c2[nH]1	CC(=O)Nc1cc2cccc(OC(C)=O)c2[n-]1	334.9
methyl	CC(=O)Oc1cccc2cc(C)[nH]c12	CC(=O)Oc1cccc2cc(C)[n-]c12	343.1
trifluoromethyl	CC(=O)Oc1cccc2cc(C(F)(F)F)[nH]c12	CC(=O)Oc1cccc2cc(C(F)(F)F)[n-]c12	331.4
fluoro	CC(=O)Oc1cccc2cc(F)[nH]c12	CC(=O)Oc1cccc2cc(F)[n-]c12	332.9
hydroxymethyl	CC(=O)Oc1cccc2cc(CO)[nH]c12	CC(=O)Oc1cccc2cc(CO)[n-]c12	336.2